**Reaction thermochemistry, computed (gas phase, 298.15 K, from a machine-learned potential, ±0.6 kcal/mol)**

reaction: reaction enthalpy (kcal/mol)
CC(=O)CC#N + [H][H] = CC(O)CC#N: -17.1
NC(=O)CC(=O)C=CO + [H][H] = NC(=O)CC(O)C=CO: -8.4
O=C(CO)C1CC1 + NO = OCC(=NO)C1CC1 + O: -5.3
O=CC=COCC(=O)O + OO = O=C(O)C=COCC(=O)O + O: -86.7